## Electron affinities of radicals (calculated, isolated molecules, 298.15 K, from a machine-learned potential, ±0.6 kcal/mol)

radical                    anion                       electron affinity (kcal/mol)
[CH2]C(=O)OC(C)(N)C#N      [CH2-]C(=O)OC(C)(N)C#N      54.0
CC(C)(C)CSCc1ccc([NH])cc1  CC(C)(C)CSCc1ccc([NH-])cc1  43.0
CCCOC(=O)[CH]Cc1ccccc1     CCCOC(=O)[CH-]Cc1ccccc1     43.2